# Computed conformers (gas phase, atoms numbered as in the SMILES, hydrogens last, ±0.1 kcal/mol)

## c1coc(CCc2nnco2)n1

conformer: shape | relative energy (kcal/mol)
- 1: O3-C4-C5-C6 -180°; C4-C5-C6-C7 180°; C5-C6-C7-N8 0° | 0.00
- 2: O3-C4-C5-C6 -173°; C4-C5-C6-C7 -177°; C5-C6-C7-N8 -111° | 0.78
- 3: O3-C4-C5-C6 69°; C4-C5-C6-C7 57°; C5-C6-C7-N8 -115° | 0.86
- 4: O3-C4-C5-C6 -62°; C4-C5-C6-C7 -59°; C5-C6-C7-N8 -100° | 1.17
- 5: O3-C4-C5-C6 -97°; C4-C5-C6-C7 59°; C5-C6-C7-N8 96° | 1.29

## c1coc(CS[C@H]2CC[C@@H]3CCSC[C@@H]3O2)c1

- 1: O3-C4-C5-S6 -65°; C4-C5-S6-C7 -57°; C5-S6-C7-C8 175°; S6 on C7 equatorial; C11 on C10 equatorial; C14 on C15 axial; C9 on C10 axial; O16 on C15 equatorial | 0.00
- 2: O3-C4-C5-S6 96°; C4-C5-S6-C7 -61°; C5-S6-C7-C8 175°; S6 on C7 equatorial; C11 on C10 equatorial; C14 on C15 axial; C9 on C10 axial; O16 on C15 equatorial | 0.39
- 3: O3-C4-C5-S6 -69°; C4-C5-S6-C7 -56°; C5-S6-C7-C8 100°; S6 on C7 equatorial; C11 on C10 equatorial; C14 on C15 axial; C9 on C10 axial; O16 on C15 equatorial | 3.20
- 4: O3-C4-C5-S6 163°; C4-C5-S6-C7 -72°; C5-S6-C7-C8 172° | 3.20
- 5: O3-C4-C5-S6 -104°; C4-C5-S6-C7 51°; C5-S6-C7-C8 70°; S6 on C7 equatorial; C11 on C10 equatorial; C14 on C15 axial; C9 on C10 axial; O16 on C15 equatorial | 3.51